# Conformers, calculated (gas phase, atoms numbered as in the SMILES, hydrogens last, from a machine-learned potential, ±0.4 kJ/mol)

## CN[C@@H]1C[C@H]1C#N

conformer,shape,energy above the lowest (kJ/mol)
1,C1-N2-C3-C4 159°,0.0
2,C1-N2-C3-C4 -86°,1.0
3,C1-N2-C3-C4 145°,7.0
4,C1-N2-C3-C4 -77°,12.6

## C=C(c1cc(Cl)nnc1NC[C@@]1(O)CCN[C@@H](Br)C1)C(C)C

conformer,shape,energy above the lowest (kJ/mol)
1,C1-C2-C3-C4 78°; N8-C9-N10-C11 -13°; C9-N10-C11-C12 75°; N10-C11-C12-O13 -90°; C11-C12-O13-H29 42°; C11 on C12 equatorial; O13 on C12 axial; Br18 on C17 equatorial; hydrogen bond O13-H···N8 1.89 Å,0.0
2,C1-C2-C3-C4 109°; N8-C9-N10-C11 -7°; C9-N10-C11-C12 102°; N10-C11-C12-O13 56°; C11-C12-O13-H29 -61°; C11 on C12 equatorial; O13 on C12 axial; Br18 on C17 equatorial,8.7
3,C1-C2-C3-C4 -72°; N8-C9-N10-C11 10°; C9-N10-C11-C12 -178°; N10-C11-C12-O13 -54°; C11-C12-O13-H29 -69°; C11 on C12 equatorial; O13 on C12 axial; Br18 on C17 equatorial,10.1
4,C1-C2-C3-C4 72°; N8-C9-N10-C11 -9°; C9-N10-C11-C12 176°; N10-C11-C12-O13 55°; C11-C12-O13-H29 69°; C11 on C12 equatorial; O13 on C12 axial; Br18 on C17 equatorial,12.6
5,C1-C2-C3-C4 -73°; N8-C9-N10-C11 11°; C9-N10-C11-C12 -178°; N10-C11-C12-O13 -54°; C11-C12-O13-H29 -68°; C11 on C12 equatorial; O13 on C12 axial; Br18 on C17 equatorial,14.0

## COc1ccc(/C=N\C(=O)CC(F)F)cc1

conformer,shape,energy above the lowest (kJ/mol)
1,C1-O2-C3-C4 -179°; C5-C6-C7-N8 165°; C7-N8-C9-O10 100°; N8-C9-C11-C12 170°; C9-C11-C12-F13 -71°,0.0
2,C1-O2-C3-C4 179°; C5-C6-C7-N8 157°; C7-N8-C9-O10 98°; N8-C9-C11-C12 -163°; C9-C11-C12-F13 -166°,5.6
3,C1-O2-C3-C4 1°; C5-C6-C7-N8 161°; C7-N8-C9-O10 96°; N8-C9-C11-C12 -161°; C9-C11-C12-F13 -168°,5.8